## Electron affinities of radicals (calculated, gas phase, 298.15 K, ±0.5 kcal/mol)

radical	anion	electron affinity (kcal/mol)
[NH]Cc1ccnc(O)c1	[NH-]Cc1ccnc(O)c1	28.8
CCc1ccnc([O])c1	CCc1ccnc([O-])c1	61.7
COc1ccnc([O])c1	COc1ccnc([O-])c1	63.0
NCc1ccnc([O])c1	NCc1ccnc([O-])c1	64.1
CSc1ccnc([O])c1	CSc1ccnc([O-])c1	65.7
Oc1cc([S])ccn1	Oc1cc([S-])ccn1	66.7
[O]c1cc(CF)ccn1	[O-]c1cc(CF)ccn1	66.8
[O]c1cc(S)ccn1	[O-]c1cc(S)ccn1	67.9
C#Cc1ccnc([O])c1	C#Cc1ccnc([O-])c1	68.1
[O]c1cc(Br)ccn1	[O-]c1cc(Br)ccn1	71.9
[O]c1cc(C=O)ccn1	O=Cc1ccnc([O-])c1	73.1
O=P(O)(O)OC([S])CO	O=P(O)(O)OC([S-])CO	74.6
[C]#Cc1ccnc(O)c1	[C-]#Cc1ccnc(O)c1	83.8
[O]P(=O)(O)OC(O)CO	O=P([O-])(O)OC(O)CO	109.9
[O]P(=O)(O)OC(S)CO	O=P([O-])(O)OC(S)CO	113.6
[O]P(=O)(O)OC(F)CO	O=P([O-])(O)OC(F)CO	116.9